Electron affinities of radicals, computed (gas phase, 298.15 K, ±0.02 eV):

radical: anion; electron affinity (eV)
[CH2]S(=O)(=O)OCSC: [CH2-]S(=O)(=O)OCSC; 2.642
FC(F)(F)OC1=CN=N[N]1: FC(F)(F)Oc1cnn[n-]1; 3.710
C(=CC1CCCCC1)C1=N[N]N=N1: C(=CC1CCCCC1)c1nn[n-]n1; 3.706